Computed bond strengths of CN(C)c1nc(O)cc(C2CC2)n1 (isolated molecules, 298.15 K, machine-learned potential, ±2 kJ/mol)

{"bond": "C-H", "radicals_formed": "CN(C)c1nc(O)[c]c(C2CC2)n1 + [H]", "bond_dissociation_enthalpy_kj_per_mol": 490.8}
{"bond": "C-O", "radicals_formed": "CN(C)c1n[c]cc(C2CC2)n1 + [OH]", "bond_dissociation_enthalpy_kj_per_mol": 483.3}
{"bond": "C-C", "radicals_formed": "CN(C)c1n[c]cc(O)n1 + [CH]1CC1", "bond_dissociation_enthalpy_kj_per_mol": 466.9}
{"bond": "C-H", "radicals_formed": "CN(C)c1nc(O)cc(C2[CH]C2)n1 + [H]", "bond_dissociation_enthalpy_kj_per_mol": 462.7}
{"bond": "C-H", "radicals_formed": "CN(C)c1nc(O)cc([C]2CC2)n1 + [H]", "bond_dissociation_enthalpy_kj_per_mol": 432.1}
{"bond": "C-N", "radicals_formed": "C[N]C + Oc1cc(C2CC2)n[c]n1", "bond_dissociation_enthalpy_kj_per_mol": 429.5}
{"bond": "O-H", "radicals_formed": "CN(C)c1nc([O])cc(C2CC2)n1 + [H]", "bond_dissociation_enthalpy_kj_per_mol": 416.0}
{"bond": "C-H", "radicals_formed": "[CH2]N(C)c1nc(O)cc(C2CC2)n1 + [H]", "bond_dissociation_enthalpy_kj_per_mol": 381.6}
{"bond": "C-N", "radicals_formed": "[CH3] + C[N]c1nc(O)cc(C2CC2)n1", "bond_dissociation_enthalpy_kj_per_mol": 346.3}